A distorted molecule: calculated positions (Å) and forces (eV/Å, ±0.009); atoms in the order of the SMILES, hydrogens last

**C[C@@H](CCc1ccccc1)P(=O)(O)O**

Energy above the relaxed shape: 2.55 eV

Positions:
C1 0.33 -1.44 2.48
C2 0.48 -0.45 1.32
C3 -0.61 0.62 1.38
C4 -0.72 1.51 0.13
C5 -0.99 0.72 -1.12
C6 -2.25 0.18 -1.36
C7 -2.49 -0.58 -2.50
C8 -1.47 -0.81 -3.42
C9 -0.21 -0.27 -3.18
C10 0.03 0.49 -2.04
P11 2.06 0.06 1.50
O12 2.48 1.18 0.21
O13 2.26 0.88 2.74
O14 3.08 -1.03 1.31
H15 0.40 -0.92 3.44
H16 -0.64 -1.92 2.42
H17 1.10 -2.21 2.46
H18 0.40 -1.00 0.38
H19 -1.56 0.10 1.52
H20 -0.46 1.24 2.26
H21 -1.54 2.22 0.30
H22 0.19 2.09 0.01
H23 -3.05 0.37 -0.66
H24 -3.48 -0.98 -2.68
H25 -1.66 -1.40 -4.30
H26 0.59 -0.44 -3.89
H27 1.02 0.90 -1.85
H28 2.84 1.65 2.73
H29 3.77 -0.94 0.65

Forces:
C1 -0.85 -0.57 0.25
C2 -2.52 -1.67 0.85
C3 0.13 0.29 -0.02
C4 0.08 0.05 -0.02
C5 -0.04 -0.05 0.00
C6 0.03 -0.01 -0.01
C7 -0.06 -0.01 0.02
C8 0.03 0.00 -0.02
C9 -0.04 0.00 0.02
C10 0.09 0.04 -0.02
P11 3.96 8.99 -10.64
O12 -1.73 -4.19 4.74
O13 -0.26 0.40 3.94
O14 1.24 -3.35 1.14
H15 -0.04 0.00 0.06
H16 0.04 -0.08 0.12
H17 0.00 -0.10 0.01
H18 0.30 0.11 0.04
H19 0.05 -0.09 0.01
H20 0.00 0.01 0.01
H21 -0.03 -0.04 0.04
H22 0.09 -0.08 0.04
H23 -0.03 0.01 0.01
H24 0.00 0.00 0.00
H25 -0.01 -0.01 -0.02
H26 0.01 0.00 0.00
H27 0.03 -0.01 0.08
H28 -0.06 -0.24 -0.58
H29 -0.38 0.60 -0.04